**Electron affinities of radicals (calculated, isolated molecules, 298.15 K, from a machine-learned potential, ±0.6 kcal/mol)**

radical: anion | electron affinity (kcal/mol)
COC[N]c1cccc(OC)c1: COC[N-]c1cccc(OC)c1 | 43.9
COC[N]c1cccc(S(C)(=O)=O)c1: COC[N-]c1cccc(S(C)(=O)=O)c1 | 56.3
[CH2]S(=O)(=O)c1cccc(NCOC)c1: [CH2-]S(=O)(=O)c1cccc(NCOC)c1 | 51.6
COc1cccc([N]CC#N)c1: COc1cccc([N-]CC#N)c1 | 51.9
COc1cccc(N[CH]C#N)c1: COc1cccc(N[CH-]C#N)c1 | 34.4
COc1cccc([N]CC(=O)O)c1: COc1cccc([N-]CC(=O)O)c1 | 58.2
COc1cccc(N[CH]C(=O)O)c1: COc1cccc(N[CH-]C(=O)O)c1 | 33.3
COc1cccc([N]CC(N)=O)c1: COc1cccc([N-]CC(N)=O)c1 | 48.9
COc1cccc(N[CH]C(N)=O)c1: COc1cccc(N[CH-]C(N)=O)c1 | 34.8
COc1cccc(NCC([NH])=O)c1: COc1cccc(NCC([NH-])=O)c1 | 77.5
COc1cccc([N]CC=O)c1: COc1cccc([N-]CC=O)c1 | 48.3
COc1cccc(N[CH]C=O)c1: COc1cccc(N[CH-]C=O)c1 | 36.4